**Calculated vibrations (isolated molecules, harmonic)**

C[Si](C)(C)CC(O)(O)C=O, C6H14O3Si:

Vibrational wavenumbers, cm⁻¹: 32, 66, 85, 128, 147, 164, 172, 178, 184, 213, 224, 234, 304, 314, 327, 361, 435, 462, 563, 613, 679, 682, 693, 704, 718, 728, 787, 822, 854, 867, 876, 882, 975, 1035, 1072, 1142, 1228, 1261, 1287, 1290, 1296, 1365, 1375, 1427, 1455, 1457, 1462, 1465, 1470, 1472, 1478, 1774, 2996, 3025, 3026, 3029, 3033, 3084, 3106, 3108, 3110, 3115, 3128, 3130, 3691, 3810
Zero-point energy: 512 kJ/mol
Entropy at 298.15 K (vibrations below 60 cm^-1 counted as 60): 486.5 J/(mol K)
Rotational constants (GHz): 1.969, 0.636, 0.628

OCC[C@H]1CC[C@@H](c2ccc(Cl)cc2)CC1, C14H19ClO:

Vibrational wavenumbers, cm⁻¹: 18, 31, 41, 63, 122, 154, 178, 190, 219, 262, 269, 308, 337, 355, 370, 394, 415, 448, 457, 486, 536, 547, 611, 642, 709, 732, 755, 796, 807, 838, 840, 879, 886, 917, 928, 950, 963, 980, 1007, 1020, 1028, 1034, 1059, 1096, 1107, 1112, 1116, 1120, 1130, 1159, 1197, 1201, 1211, 1225, 1249, 1272, 1299, 1304, 1323, 1326, 1336, 1351, 1367, 1377, 1380, 1388, 1394, 1398, 1420, 1424, 1442, 1479, 1488, 1495, 1498, 1506, 1526, 1531, 1619, 1645, 3005, 3007, 3018, 3023, 3024, 3028, 3031, 3051, 3064, 3065, 3074, 3079, 3082, 3104, 3176, 3176, 3209, 3211, 3840
Zero-point energy: 798 kJ/mol
Entropy at 298.15 K (vibrations below 60 cm^-1 counted as 60): 518.1 J/(mol K)
Rotational constants (GHz): 1.403, 0.165, 0.159

OCC[C@H]1CC[C@H](c2ccc(Cl)cc2)CC1, C14H19ClO:

Vibrational wavenumbers, cm⁻¹: 28, 36, 48, 60, 106, 156, 163, 210, 227, 233, 262, 276, 326, 340, 371, 415, 417, 424, 458, 486, 511, 537, 555, 642, 710, 733, 771, 798, 815, 840, 840, 877, 912, 913, 930, 958, 974, 981, 999, 1034, 1045, 1054, 1079, 1094, 1110, 1116, 1120, 1129, 1139, 1183, 1194, 1197, 1232, 1240, 1260, 1268, 1285, 1301, 1317, 1321, 1325, 1336, 1350, 1357, 1376, 1387, 1398, 1403, 1412, 1442, 1456, 1476, 1484, 1488, 1494, 1503, 1531, 1533, 1620, 1645, 2999, 3001, 3004, 3010, 3020, 3021, 3025, 3032, 3046, 3063, 3072, 3074, 3075, 3078, 3176, 3179, 3209, 3211, 3857
Zero-point energy: 797 kJ/mol
Entropy at 298.15 K (vibrations below 60 cm^-1 counted as 60): 521.9 J/(mol K)
Rotational constants (GHz): 1.699, 0.150, 0.146

O=C(O)[C@@H](Nc1ccncc1)c1ccco1, C11H10N2O3:

Vibrational wavenumbers, cm⁻¹: 21, 35, 48, 66, 79, 112, 175, 221, 243, 309, 325, 370, 394, 419, 534, 544, 575, 605, 612, 656, 664, 680, 700, 746, 752, 820, 821, 835, 844, 874, 884, 898, 950, 968, 977, 1000, 1004, 1028, 1084, 1101, 1116, 1154, 1166, 1202, 1229, 1244, 1253, 1264, 1296, 1338, 1353, 1373, 1409, 1434, 1451, 1509, 1539, 1553, 1621, 1633, 1652, 1819, 3043, 3168, 3169, 3188, 3204, 3260, 3271, 3295, 3616, 3771
Zero-point energy: 524 kJ/mol
Entropy at 298.15 K (vibrations below 60 cm^-1 counted as 60): 493.1 J/(mol K)
Rotational constants (GHz): 0.808, 0.392, 0.302

COc1ccc(C(=N)CN(C)C)cc1, C11H16N2O:

Vibrational wavenumbers, cm⁻¹: 34, 51, 84, 96, 124, 138, 210, 245, 255, 260, 275, 295, 308, 391, 410, 421, 427, 479, 491, 505, 576, 609, 646, 734, 768, 818, 835, 853, 887, 933, 964, 982, 1001, 1030, 1046, 1072, 1082, 1088, 1125, 1129, 1183, 1183, 1193, 1210, 1214, 1215, 1287, 1312, 1322, 1333, 1346, 1362, 1419, 1445, 1462, 1466, 1480, 1491, 1495, 1506, 1507, 1511, 1517, 1520, 1556, 1621, 1660, 1678, 2946, 2949, 2953, 3023, 3057, 3080, 3085, 3092, 3128, 3133, 3160, 3192, 3200, 3216, 3222, 3420
Zero-point energy: 676 kJ/mol
Entropy at 298.15 K (vibrations below 60 cm^-1 counted as 60): 490.2 J/(mol K)
Rotational constants (GHz): 1.968, 0.278, 0.255

CO[C@@]1(C(C)C)OC[C@@](N(C)C)(S(N)(=O)=O)[C@H]1NO, C10H23N3O5S:

Vibrational wavenumbers, cm⁻¹: 30, 79, 90, 98, 107, 129, 134, 150, 163, 172, 183, 187, 194, 214, 219, 234, 241, 257, 261, 270, 278, 298, 332, 344, 348, 365, 388, 421, 435, 464, 466, 479, 493, 517, 543, 560, 583, 634, 653, 670, 753, 826, 830, 878, 891, 906, 939, 969, 987, 1004, 1022, 1040, 1050, 1067, 1087, 1089, 1094, 1122, 1129, 1142, 1164, 1166, 1173, 1180, 1184, 1198, 1211, 1224, 1237, 1280, 1307, 1330, 1345, 1354, 1370, 1371, 1385, 1398, 1406, 1408, 1426, 1451, 1472, 1481, 1493, 1493, 1498, 1500, 1508, 1511, 1516, 1518, 1519, 1523, 1532, 1540, 1590, 2971, 3012, 3028, 3034, 3041, 3045, 3069, 3081, 3093, 3104, 3105, 3106, 3113, 3123, 3124, 3137, 3138, 3146, 3165, 3515, 3564, 3628, 3742
Zero-point energy: 938 kJ/mol
Entropy at 298.15 K (vibrations below 60 cm^-1 counted as 60): 616.7 J/(mol K)
Rotational constants (GHz): 0.535, 0.302, 0.279